Distorted molecules: computed forces (eV/Å, ±0.009) and positions (Å); atoms in the order of the SMILES, hydrogens last

CS(=O)(=O)/C=C/C=C/C=C\c1ccco1

Energy above the relaxed shape: 1.52 eV

C1: force (-0.97, 1.04, -0.91); at (4.20, -2.24, -2.40)
S2: force (-1.28, -1.24, -0.56); at (3.26, -2.83, -1.02)
O3: force (0.13, -0.40, 0.04); at (3.68, -2.06, 0.12)
O4: force (0.32, 1.93, 0.32); at (3.29, -4.30, -1.07)
C5: force (0.43, 1.76, 1.15); at (1.57, -2.39, -1.39)
C6: force (0.60, -3.80, -2.89); at (0.96, -1.35, -0.69)
C7: force (0.13, 0.33, 0.86); at (-0.38, -0.98, -0.93)
C8: force (1.83, -0.27, -0.81); at (-1.00, -0.07, -0.15)
C9: force (-3.97, 3.26, 2.55); at (-2.26, 0.38, -0.46)
C10: force (0.48, -1.39, -1.39); at (-3.00, 1.36, 0.27)
C11: force (-1.32, -2.36, -2.04); at (-2.56, 2.15, 1.40)
C12: force (-3.90, 4.16, 1.71); at (-3.28, 3.02, 2.06)
C13: force (-2.55, 0.55, -1.22); at (-2.44, 3.60, 3.09)
C14: force (5.84, -3.95, 0.77); at (-1.30, 3.03, 2.93)
O15: force (3.44, 0.22, 0.21); at (-1.41, 2.01, 1.99)
H16: force (0.29, -1.03, 0.53); at (4.07, -1.13, -2.54)
H17: force (-0.07, -0.19, 0.50); at (3.89, -2.70, -3.35)
H18: force (0.78, 0.01, 0.14); at (5.20, -2.52, -2.19)
H19: force (-0.44, -0.12, -0.28); at (1.17, -2.95, -2.21)
H20: force (0.98, 1.32, 1.74); at (1.53, -1.01, 0.09)
H21: force (-0.34, -0.41, -0.72); at (-0.92, -1.47, -1.70)
H22: force (0.12, 0.25, 0.73); at (-0.40, 0.44, 0.57)
H23: force (-0.19, -0.67, -1.02); at (-2.86, -0.09, -1.19)
H24: force (1.55, -0.35, 0.26); at (-4.07, 1.58, -0.03)
H25: force (1.21, -0.70, 0.13); at (-4.30, 3.40, 1.83)
H26: force (-0.78, 1.29, 1.03); at (-2.59, 4.38, 3.76)
H27: force (-2.29, 0.75, -0.83); at (-0.27, 2.93, 3.44)

CC(=O)C[C@H]1COC(=O)[C@H]1C(F)(F)F

Energy above the relaxed shape: 1.09 eV

C1: force (0.59, -2.27, -0.04); at (-0.31, -3.12, 0.42)
C2: force (0.16, -1.03, 4.55); at (0.28, -1.79, 0.68)
O3: force (-0.42, 0.40, -3.80); at (0.57, -1.53, 1.89)
C4: force (0.69, 2.75, 1.65); at (0.51, -0.95, -0.51)
C5: force (-2.12, -2.51, 0.95); at (0.88, 0.53, -0.06)
C6: force (2.73, 2.19, -0.31); at (1.23, 1.39, -1.20)
O7: force (-0.40, -0.02, -0.57); at (1.03, 2.74, -0.68)
C8: force (1.67, -4.96, -1.91); at (0.13, 2.75, 0.33)
O9: force (-1.89, 5.55, 2.69); at (-0.24, 3.68, 0.86)
C10: force (2.07, 0.39, -2.54); at (-0.28, 1.31, 0.70)
C11: force (-0.76, -1.94, 0.24); at (-1.64, 1.09, 0.18)
F12: force (-0.07, 0.78, 0.35); at (-2.59, 1.86, 0.67)
F13: force (-0.15, -0.53, 0.60); at (-2.02, -0.17, 0.45)
F14: force (0.00, 0.81, -1.85); at (-1.68, 1.15, -1.12)
H15: force (0.52, 1.14, -0.92); at (-0.35, -3.83, 1.30)
H16: force (-1.06, 0.53, -0.43); at (-1.31, -3.09, 0.07)
H17: force (-0.22, 0.16, 0.66); at (0.24, -3.60, -0.43)
H18: force (1.03, -0.65, -0.70); at (1.37, -1.32, -1.00)
H19: force (-0.59, 0.02, -0.35); at (-0.30, -0.99, -1.20)
H20: force (-0.12, 0.02, -0.07); at (1.70, 0.47, 0.65)
H21: force (-1.58, -0.69, 0.02); at (2.35, 1.44, -1.42)
H22: force (-0.26, -0.01, 0.00); at (0.68, 1.26, -2.12)
H23: force (0.19, -0.14, 1.76); at (-0.29, 1.14, 1.73)

CSCC=C=CCl

Energy above the relaxed shape: 0.88 eV

C1: force (-2.79, -4.80, 7.47); at (0.17, 0.70, -2.00)
S2: force (-0.61, 1.37, -0.80); at (1.28, -0.80, -1.70)
C3: force (-1.04, -1.84, -0.10); at (0.56, -1.40, -0.18)
C4: force (2.10, -2.30, -1.19); at (0.76, -0.43, 0.94)
C5: force (-0.72, 1.07, 0.92); at (-0.21, 0.15, 1.51)
C6: force (-1.38, 1.44, -0.14); at (-1.14, 0.83, 2.08)
Cl7: force (0.37, -0.71, 0.24); at (-1.67, 2.41, 1.45)
H8: force (0.96, 0.28, -0.47); at (-0.88, 0.30, -2.02)
H9: force (0.48, -0.17, -0.55); at (0.16, 1.33, -1.09)
H10: force (1.96, 3.47, -6.04); at (0.40, 1.18, -2.78)
H11: force (-0.61, 1.20, 0.17); at (1.13, -2.37, -0.04)
H12: force (1.62, 0.71, 0.05); at (-0.55, -1.71, -0.30)
H13: force (-0.31, 0.48, 0.11); at (1.81, -0.38, 1.26)
H14: force (-0.03, -0.21, 0.33); at (-1.77, 0.52, 2.89)

C[S@](=O)C[C@@H](Cl)C1CC1

Energy above the relaxed shape: 4.59 eV

C1: force (-3.44, 2.66, 1.60); at (3.06, 1.51, -0.23)
S2: force (2.49, 1.04, 0.23); at (2.33, -0.17, -0.20)
O3: force (-0.74, -0.40, -0.47); at (2.19, -0.46, -1.63)
C4: force (7.05, 11.07, -2.76); at (0.68, 0.26, 0.51)
C5: force (-9.98, -8.40, -4.93); at (0.02, -0.84, 0.47)
Cl6: force (0.46, -1.55, 1.62); at (0.53, -2.02, 1.56)
C7: force (3.86, 1.74, 9.11); at (-1.51, -0.48, 0.60)
C8: force (0.50, -7.53, -4.19); at (-2.65, -1.25, 0.28)
C9: force (-3.31, 2.46, -3.85); at (-2.30, -0.04, -0.42)
H10: force (-0.43, -1.07, 0.46); at (2.42, 2.20, -0.86)
H11: force (0.23, -1.21, -0.67); at (3.05, 2.09, 0.74)
H12: force (2.70, -0.98, -0.76); at (3.92, 1.73, -0.75)
H13: force (-0.54, -2.16, 1.08); at (0.46, 1.17, -0.22)
H14: force (-0.01, -0.45, 0.83); at (0.86, 0.81, 1.42)
H15: force (1.02, 1.70, 2.88); at (-0.07, -1.41, -0.68)
H16: force (0.55, -1.27, -2.04); at (-1.66, 0.14, 1.62)
H17: force (-0.87, 0.59, 1.59); at (-3.60, -1.51, 0.62)
H18: force (-0.41, 2.63, 1.87); at (-2.37, -2.27, -0.41)
H19: force (0.70, -0.24, -2.04); at (-1.95, -0.11, -1.38)
H20: force (0.16, 1.39, 0.44); at (-3.12, 0.63, -0.35)

CCSSCB(O)O

Energy above the relaxed shape: 0.27 eV

C1: force (0.05, 0.72, 0.02); at (-2.19, -1.32, 1.56)
C2: force (-1.96, -0.54, -1.57); at (-0.66, -1.18, 1.53)
S3: force (0.50, -0.29, -0.45); at (-0.03, -1.56, -0.11)
S4: force (-0.09, 0.14, 0.04); at (-0.75, -0.09, -1.30)
C5: force (0.73, -0.09, -0.98); at (0.36, 1.32, -0.97)
B6: force (0.23, -0.19, 0.10); at (1.89, 1.10, -1.46)
O7: force (-0.95, 0.38, -0.02); at (2.64, 0.00, -1.09)
O8: force (-1.69, 1.81, -0.45); at (2.56, 2.02, -2.22)
H9: force (0.17, 0.28, -0.20); at (-2.51, -2.35, 1.35)
H10: force (-0.25, 0.12, 0.04); at (-2.51, -1.09, 2.57)
H11: force (0.52, -0.87, 0.67); at (-2.68, -0.59, 0.85)
H12: force (0.39, 1.36, 0.57); at (-0.34, -0.22, 1.78)
H13: force (0.66, -0.87, 0.90); at (-0.20, -1.90, 2.15)
H14: force (-0.17, 0.27, 0.31); at (0.34, 1.54, 0.09)
H15: force (0.04, -0.29, 0.44); at (-0.09, 2.16, -1.54)
H16: force (0.37, 0.22, -0.15); at (2.07, -0.64, -0.63)
H17: force (1.46, -2.17, 0.74); at (1.98, 2.83, -2.48)

N#CC/C=C\[C@H](Cl)C=O

Energy above the relaxed shape: 0.35 eV

N1: force (3.23, 1.59, -0.89); at (-2.24, -0.78, -1.17)
C2: force (-5.19, -2.54, 1.24); at (-1.20, -0.28, -1.46)
C3: force (3.33, 1.02, 0.62); at (0.04, 0.28, -1.77)
C4: force (-0.11, -0.19, -4.15); at (0.63, 1.17, -0.61)
C5: force (-0.01, -0.18, 3.68); at (0.46, 1.02, 0.65)
C6: force (-0.95, 0.38, -0.87); at (-0.27, -0.09, 1.38)
Cl7: force (0.13, 0.23, 0.79); at (-0.27, 0.15, 3.12)
C8: force (-0.14, -0.06, -0.53); at (0.27, -1.47, 1.13)
O9: force (0.37, -0.06, -0.20); at (1.02, -1.73, 0.23)
H10: force (-0.74, 0.69, 0.14); at (0.79, -0.53, -1.98)
H11: force (-0.08, 0.04, -0.23); at (-0.04, 0.91, -2.65)
H12: force (-0.25, -0.33, 0.15); at (1.24, 2.01, -0.98)
H13: force (-0.16, -0.20, -0.27); at (0.95, 1.72, 1.33)
H14: force (0.72, -0.12, 0.04); at (-1.35, -0.10, 1.10)
H15: force (-0.15, -0.27, 0.47); at (-0.13, -2.25, 1.77)

Cc1ccc(CSCC2CCC2)cc1

Energy above the relaxed shape: 0.16 eV

C1: force (-0.01, 0.00, 0.02); at (2.08, 1.43, 3.03)
C2: force (-0.01, 0.00, -0.02); at (1.88, 0.50, 1.87)
C3: force (0.01, 0.02, 0.01); at (1.29, -0.75, 2.06)
C4: force (0.02, -0.02, -0.01); at (1.11, -1.62, 0.99)
C5: force (0.01, -0.02, 0.01); at (1.52, -1.27, -0.29)
C6: force (0.01, 0.00, 0.02); at (1.25, -2.18, -1.46)
S7: force (-0.01, 0.00, 0.00); at (-0.51, -2.33, -1.89)
C8: force (0.09, 0.01, 0.10); at (-0.93, -0.60, -2.21)
C9: force (1.67, 0.12, 1.68); at (-1.43, 0.15, -0.99)
C10: force (0.04, 0.00, 0.04); at (-2.04, 1.56, -1.21)
C11: force (-0.01, 0.00, 0.02); at (-3.08, 1.22, -0.12)
C12: force (0.06, 0.00, 0.07); at (-2.77, -0.28, -0.36)
C13: force (0.03, 0.01, -0.01); at (2.12, -0.03, -0.48)
C14: force (0.01, 0.00, 0.00); at (2.30, 0.84, 0.58)
H15: force (0.01, 0.00, -0.01); at (1.18, 1.52, 3.62)
H16: force (0.00, 0.00, 0.00); at (2.88, 1.07, 3.69)
H17: force (0.00, 0.00, 0.00); at (2.36, 2.43, 2.69)
H18: force (-0.01, 0.00, 0.00); at (0.97, -1.04, 3.05)
H19: force (-0.01, -0.01, 0.00); at (0.62, -2.58, 1.16)
H20: force (-0.01, 0.00, -0.01); at (1.56, -3.20, -1.24)
H21: force (0.00, 0.00, -0.01); at (1.80, -1.84, -2.34)
H22: force (0.00, 0.00, -0.01); at (-0.05, -0.11, -2.64)
H23: force (-0.02, 0.00, 0.00); at (-1.71, -0.62, -2.97)
H24: force (-1.88, -0.10, -1.86); at (-0.58, 0.21, -0.15)
H25: force (0.00, 0.01, -0.01); at (-1.40, 2.42, -1.07)
H26: force (0.01, -0.01, 0.01); at (-2.52, 1.62, -2.19)
H27: force (0.01, -0.01, -0.01); at (-4.10, 1.56, -0.26)
H28: force (0.00, 0.00, -0.01); at (-2.73, 1.53, 0.87)
H29: force (-0.01, 0.01, -0.01); at (-2.74, -0.95, 0.50)
H30: force (0.01, 0.00, -0.01); at (-3.44, -0.70, -1.11)
H31: force (0.00, 0.00, 0.00); at (2.44, 0.26, -1.48)
H32: force (-0.01, -0.01, 0.00); at (2.76, 1.81, 0.41)

COCCO[SiH2]COC

Energy above the relaxed shape: 9.40 eV

C1: force (7.35, -7.76, 5.87); at (-1.42, 1.85, 0.08)
O2: force (6.39, 3.39, 0.24); at (-0.35, 1.33, -0.63)
C3: force (-0.08, -3.78, 2.24); at (0.98, 1.86, -0.03)
C4: force (-5.84, -0.95, 0.82); at (2.24, 1.14, -0.64)
O5: force (1.79, 1.26, -1.65); at (1.98, -0.22, -0.20)
Si6: force (1.69, -2.08, 8.04); at (1.29, -1.41, -1.11)
C7: force (-1.26, 3.34, -10.38); at (-0.30, -1.77, -0.20)
O8: force (-3.32, 0.66, 9.46); at (-0.34, -1.55, 1.01)
C9: force (2.44, -9.83, -21.17); at (-1.92, -1.73, 1.60)
H10: force (-8.45, -3.93, -5.47); at (-1.96, 1.52, -0.57)
H11: force (-0.91, 10.11, 1.44); at (-1.66, 2.70, 0.31)
H12: force (-1.44, 0.13, -1.03); at (-1.26, 1.34, 1.10)
H13: force (-0.19, -0.10, -2.42); at (0.96, 1.61, 1.14)
H14: force (-0.69, 2.79, -0.99); at (1.19, 2.87, 0.04)
H15: force (0.36, -0.71, -0.78); at (2.11, 1.35, -1.69)
H16: force (1.86, 0.17, 1.05); at (3.10, 1.62, -0.32)
H17: force (-0.54, 0.83, -0.95); at (2.18, -2.63, -0.66)
H18: force (-0.40, 0.84, -5.50); at (1.24, -1.25, -2.38)
H19: force (-1.02, -3.00, -0.02); at (-0.78, -2.52, -0.72)
H20: force (1.43, -1.08, 1.00); at (-1.03, -0.92, -0.84)
H21: force (-1.07, 0.97, -1.59); at (-2.54, -1.10, 1.06)
H22: force (2.32, 5.60, 21.06); at (-1.83, -1.50, 2.38)
H23: force (-0.44, 3.15, 0.74); at (-1.99, -2.92, 1.38)